Distorted molecules, calculated positions (Å), displacements from the relaxed shape (Å), forces (kcal/mol/Å, ±0.2) and work on the way back, half of force times distance (kcal/mol). Atoms in the order of the SMILES, hydrogens last

# CP(C)/C(CC(=O)O)=N/O

atom  x (Å)   y (Å)   z (Å)   dx (Å)  dy (Å)  dz (Å)  Fx (kcal/mol/Å)  Fy (kcal/mol/Å)  Fz (kcal/mol/Å)  work (kcal/mol)
C1    -1.346  -0.598  -2.193  0.109   -0.015  -0.042  -112.5           45.2             32.7             7.2
P2    -0.192  0.650   -1.696  0.075   -0.020  -0.144  16.5             16.3             65.3             4.2
C3    -1.246  1.582   -0.404  0.088   -0.047  0.000   -46.4            -90.7            -40.6            -0.1
C4    0.723   -0.342  -0.369  0.068   -0.048  -0.066  8.1              85.9             11.1             2.2
C5    1.547   0.326   0.727   0.010   -0.144  0.073   -96.3            143.7            -72.6            13.5
C6    0.948   0.463   2.098   0.050   -0.161  0.068   -21.6            248.3            -20.9            21.2
O7    0.706   1.686   2.567   0.104   -0.001  0.069   23.6             -134.6           -43.2            0.2
O8    0.740   -0.556  2.748   0.056   -0.037  0.051   -33.8            -58.5            93.0             -2.5
N9    0.566   -1.553  -0.351  -0.004  0.017   -0.004  6.2              -90.6            -7.1             0.8
O10   1.492   -2.118  0.631   0.078   0.060   -0.002  -37.9            -113.2           -15.6            4.9
H11   -2.163  -0.014  -2.838  0.013   0.064   -0.045  38.1             -31.2            27.9             1.4
H12   -1.914  -1.111  -1.332  0.060   -0.035  0.000   19.5             23.2             -25.0            -0.2
H13   -0.962  -1.355  -2.739  -0.030  -0.023  0.003   33.7             -49.4            -46.4            0.0
H14   -1.881  0.979   0.310   0.041   -0.004  0.062   18.1             0.9              -24.0            0.4
H15   -0.836  2.273   0.166   -0.105  -0.024  -0.043  69.8             65.7             59.3             5.7
H16   -1.902  2.173   -0.964  0.107   -0.067  0.039   -32.4            14.8             -27.5            2.8
H17   1.785   1.440   0.292   0.064   -0.029  0.021   -20.9            -55.2            32.2             -0.5
H18   2.441   0.031   0.925   -0.046  0.086   0.164   130.9            -66.1            9.1              5.1
H19   1.003   -1.296  2.252   0.034   -0.025  0.101   12.7             -50.0            -27.7            0.6
H20   1.260   -3.179  0.466   -0.003  -0.065  -0.012  24.7             95.9             19.9             3.3

Sum of the work: 70.0 kcal/mol. Energy above the relaxed shape: 72.8 kcal/mol

# C[S@@](=O)C/C=C/C1CC1

atom  x (Å)   y (Å)   z (Å)   dx (Å)  dy (Å)  dz (Å)  Fx (kcal/mol/Å)  Fy (kcal/mol/Å)  Fz (kcal/mol/Å)  work (kcal/mol)
C1    -1.375  0.640   2.192   -0.010  -0.015  0.002   17.6             25.6             12.5             0.3
S2    0.335   0.912   2.811   0.036   -0.007  0.003   -31.5            17.5             -4.3             0.6
O3    0.869   -0.418  3.090   -0.004  0.005   0.020   14.0             -23.4            3.4              0.1
C4    1.046   1.515   1.260   0.012   0.007   0.016   -5.7             -21.0            -20.4            0.3
C5    0.969   0.511   0.124   -0.027  0.030   -0.045  77.0             -54.2            92.7             3.9
C6    0.348   0.656   -0.995  0.016   0.012   -0.017  -33.8            11.2             -44.3            -0.2
C7    0.226   -0.361  -2.052  0.004   0.001   0.005   -3.4             -1.1             -25.0            0.1
C8    -0.950  -1.335  -2.007  -0.023  0.008   0.030   43.8             -7.9             -58.2            1.4
C9    0.485   -1.817  -1.789  0.004   -0.001  0.014   -20.7            19.6             29.7             -0.2
H10   -1.358  -0.094  1.428   -0.026  -0.023  0.047   2.1              -13.2            -18.2            0.3
H11   -1.780  1.595   1.857   0.003   -0.007  0.005   0.2              -2.1             -2.4             0.0
H12   -1.943  0.287   3.027   0.000   0.020   0.002   -5.6             -4.4             12.3             0.0
H13   2.064   1.760   1.538   0.008   0.003   0.010   5.3              1.0              -2.8             0.0
H14   0.505   2.402   0.991   -0.006  -0.024  0.022   -5.4             15.9             0.9              0.2
H15   1.576   -0.479  0.391   0.050   -0.039  0.020   -33.5            48.7             -18.8            2.0
H16   -0.190  1.587   -1.154  -0.007  0.002   -0.002  -0.1             0.8              -4.0             0.0
H17   0.452   0.019   -3.075  -0.035  0.017   -0.034  -2.2             -9.8             20.9             0.4
H18   -1.361  -1.617  -2.998  0.041   -0.028  -0.024  -0.8             7.8              23.8             0.4
H19   -1.567  -1.279  -1.178  0.017   0.029   0.003   -27.1            -0.7             29.4             0.2
H20   0.726   -2.108  -0.765  -0.016  0.009   0.035   0.9              3.2              -9.6             0.2
H21   0.950   -2.383  -2.542  -0.011  -0.001  0.043   8.8              -13.5            -17.6            0.4

Sum of the work: 10.4 kcal/mol. Energy above the relaxed shape: 10.6 kcal/mol

# CS(=O)(=O)[C@@H]1C[C@@H]1CCO

atom  x (Å)   y (Å)   z (Å)   dx (Å)  dy (Å)  dz (Å)  Fx (kcal/mol/Å)  Fy (kcal/mol/Å)  Fz (kcal/mol/Å)  work (kcal/mol)
C1    1.991   1.517   0.645   0.000   0.000   0.000   0.7              -0.2             0.7              0.0
S2    1.751   0.109   -0.388  0.000   0.000   0.000   0.3              0.4              -2.9             0.0
O3    3.013   -0.551  -0.542  0.000   0.000   0.000   -0.5             0.0              0.6              0.0
O4    1.039   0.528   -1.571  0.000   0.000   0.000   1.2              0.0              1.0              0.0
C5    0.720   -0.928  0.581   0.000   0.000   0.000   -1.8             2.9              -2.7             0.0
C6    0.179   -2.183  -0.044  0.000   0.000   0.000   -4.3             3.1              -3.8             0.0
C7    -0.772  -1.124  0.431   0.000   0.000   0.000   0.3              -15.6            49.8             0.0
C8    -1.766  -0.441  -0.372  -0.099  -0.011  0.195   88.1             14.0             -164.4           20.5
C9    -2.123  0.960   -0.156  0.000   0.000   0.000   -22.3            23.8             38.5             0.0
O10   -1.059  1.894   -0.105  0.000   0.000   0.000   -0.7             -8.5             -2.3             0.0
H11   2.611   2.203   0.071   0.000   0.000   0.000   -0.3             -0.3             0.0              0.0
H12   2.519   1.200   1.541   0.000   0.000   0.000   -0.3             0.2              -0.4             0.0
H13   1.024   1.956   0.873   0.000   0.000   0.000   -0.2             0.1              0.1              0.0
H14   1.126   -1.021  1.579   0.000   0.000   0.000   -0.5             0.4              0.6              0.0
H15   0.300   -3.101  0.508   0.000   0.000   0.000   -1.2             0.1              0.2              0.0
H16   0.289   -2.265  -1.117  0.000   0.000   0.000   0.3              0.7              -0.6             0.0
H17   -1.248  -1.313  1.386   0.000   0.000   0.000   10.7             -8.6             11.4             0.0
H18   -1.175  -0.376  -1.537  0.000   0.000   0.000   -34.4            -4.9             62.7             0.0
H19   -2.555  -1.055  -0.694  0.000   0.000   0.000   -31.9            -18.6            7.9              0.0
H20   -2.563  0.942   0.841   0.000   0.000   0.000   -5.8             17.7             5.6              0.0
H21   -2.894  1.301   -0.853  0.000   0.000   0.000   2.1              -5.4             -0.6             0.0
H22   -0.507  1.738   -0.881  0.000   0.000   0.000   0.5              -1.5             -1.4             0.0

Sum of the work: 20.5 kcal/mol. Energy above the relaxed shape: 23.7 kcal/mol

# COCC[C@@H](CN)c1ccncc1

atom  x (Å)   y (Å)   z (Å)   dx (Å)  dy (Å)  dz (Å)  Fx (kcal/mol/Å)  Fy (kcal/mol/Å)  Fz (kcal/mol/Å)  work (kcal/mol)
C1    -2.169  -1.255  2.865   -0.044  -0.025  0.040   50.4             12.7             -38.5            2.0
O2    -0.887  -0.533  2.408   0.078   0.014   -0.002  -80.9            -5.5             48.7             3.2
C3    -0.185  -1.320  1.548   -0.025  0.032   -0.027  27.8             7.5              -28.7            -0.2
C4    1.031   -0.532  1.125   -0.009  0.010   -0.014  54.9             -32.3            34.8             0.7
C5    0.695   0.709   0.430   0.038   -0.017  0.054   -73.5            75.9             -20.5            2.6
C6    1.839   1.661   0.086   -0.050  0.079   0.021   72.8             -101.2           32.4             5.5
N7    2.804   0.927   -0.850  -0.021  0.034   -0.029  -58.1            -14.9            6.8              -0.3
C8    -0.074  0.440   -0.872  0.054   -0.002  0.010   32.1             -34.5            -10.1            -0.9
C9    -1.248  1.242   -1.197  0.007   0.047   0.006   73.4             -82.7            -28.8            1.8
C10   -1.950  0.993   -2.304  -0.006  0.056   0.077   82.3             -102.5           -26.6            4.1
N11   -1.657  -0.045  -3.241  -0.062  -0.035  0.013   -6.7             59.0             50.3             0.5
C12   -0.578  -0.656  -2.919  -0.063  0.077   0.025   123.0            -103.4           -31.3            8.2
C13   0.436   -0.602  -1.755  0.197   -0.051  0.036   -276.2           208.8            -46.9            33.4
H14   -2.695  -0.554  3.490   -0.012  0.007   0.016   -0.4             0.4              5.6              0.0
H15   -2.728  -1.462  1.938   0.020   0.044   -0.032  0.7              0.8              11.0             0.2
H16   -1.913  -2.214  3.360   -0.042  -0.076  -0.020  -1.4             16.6             -2.9             0.6
H17   -0.657  -1.451  0.578   0.086   0.232   -0.129  -22.8            -19.5            2.3              3.4
H18   0.082   -2.229  2.058   -0.082  0.017   -0.063  5.5              -18.1            -6.0             0.2
H19   1.607   -0.299  2.042   0.000   -0.048  0.016   -2.7             1.2              -7.3             0.1
H20   1.722   -1.166  0.525   0.023   -0.004  -0.007  -12.5            8.3              5.7              0.2
H21   -0.055  1.317   1.092   -0.070  -0.006  0.066   31.3             -23.5            -21.1            1.7
H22   2.452   1.718   1.043   0.047   -0.060  0.036   -16.1            10.6             -24.4            1.1
H23   1.648   2.584   -0.303  0.095   0.037   0.026   -29.5            55.7             -15.0            0.6
H24   2.534   0.935   -1.837  0.051   0.022   -0.065  -5.2             5.4              14.0             0.5
H25   3.637   1.403   -0.784  -0.079  0.031   0.041   54.9             25.4             0.6              1.8
H26   -1.558  1.944   -0.560  0.043   -0.028  -0.026  -21.9            60.7             56.3             2.1
H27   -2.754  1.465   -2.544  0.069   -0.050  0.091   -112.7           71.7             -28.6            7.0
H28   -0.191  -1.443  -3.758  0.049   0.058   -0.102  -26.7            36.4             43.9             1.8
H29   1.120   -1.221  -1.624  0.021   -0.041  -0.014  138.0            -118.9           24.1             -3.7

Sum of the work: 78.2 kcal/mol. Energy above the relaxed shape: 78.2 kcal/mol